Computed geometry of COC(=O)C/C=C/c1cccc(NC(C)=O)c1, C13H15NO3 (gas phase, Å, at the energy minimum)

32
COC(=O)C/C=C/c1cccc(NC(C)=O)c1 C13H15NO3
C 6.358 -1.861 0.203
O 5.108 -1.739 0.890
C 4.349 -0.709 0.481
O 4.673 0.048 -0.397
C 3.080 -0.621 1.292
C 2.046 0.239 0.643
C 0.785 -0.158 0.452
C -0.288 0.635 -0.163
C -0.041 1.815 -0.869
C -1.098 2.530 -1.413
C -2.403 2.080 -1.267
C -2.659 0.896 -0.574
N -4.003 0.496 -0.468
C -4.524 -0.607 0.154
C -6.031 -0.700 0.099
O -3.855 -1.450 0.720
C -1.600 0.174 -0.026
H 6.191 -1.991 -0.863
H 6.964 -0.973 0.361
H 6.839 -2.735 0.626
H 3.372 -0.208 2.262
H 2.707 -1.626 1.481
H 2.371 1.223 0.329
H 0.494 -1.148 0.790
H 0.972 2.166 -1.008
H -0.908 3.441 -1.961
H -3.223 2.643 -1.695
H -4.666 1.113 -0.900
H -6.492 0.055 -0.534
H -6.300 -1.689 -0.263
H -6.417 -0.599 1.111
H -1.803 -0.740 0.508

Rotational constants (GHz): 1.117, 0.148, 0.133